# Boat cut from zinc sulfide, Zn12S12, calculated

Root-mean-square spreads of the atoms along three axes (Å): as cut 3.4 × 3.2 × 1.2, relaxed 3.1 × 2.1 × 1.6

Energy released: 18.8 eV, ±2%

# Car cut from magnesium oxide, Mg17O17

Root-mean-square spreads of the atoms along three axes (Å): as cut 3.2 × 2.5 × 2.1, relaxed 3.5 × 1.7 × 1.2

Energy released: 30.8 eV, ±2%

As cut (Å):
O (-4.15, -6.25, -0.03); Mg (-4.15, -4.17, -0.01); O (-4.16, -2.05, -0.01); Mg (-4.17, -2.10, 2.07); Mg (-4.18, -0.01, -0.01); O (-4.17, 0.04, 2.08); O (-4.16, 2.07, 0.02); Mg (-4.16, 4.15, 0.03); O (-2.07, -2.10, 2.05); Mg (-2.08, -2.07, 4.17); O (-2.07, -2.05, 6.24); Mg (-2.09, 0.02, 2.08); O (-2.07, -0.02, 4.17); Mg (-2.09, -0.02, 6.25); Mg (-0.02, -2.08, 2.08); O (0.01, -2.04, 4.15); Mg (-0.02, -2.07, 6.26); O (0.01, -0.02, 2.06); Mg (0.02, 0.01, 4.12); O (0.03, 0.02, 6.22); O (2.05, -4.17, 0.00); Mg (2.06, -2.10, -0.05); O (2.07, -2.06, 2.08); Mg (2.08, -0.04, 2.06); Mg (2.07, 2.10, 0.02); O (2.09, 4.16, 0.01); O (4.14, -6.25, -0.04); Mg (4.15, -4.14, -0.00); O (4.18, -2.10, 0.00); Mg (4.13, -2.06, 2.08); Mg (4.18, 0.00, 0.02); O (4.17, -0.06, 2.12); O (4.13, 2.09, -0.01); Mg (4.14, 4.15, 0.00)

Relaxed (Å):
O (-2.44, -0.62, -1.50); Mg (-1.25, -2.02, -1.08); O (-1.09, -3.02, 0.56); Mg (-2.10, -2.23, 1.91); Mg (-2.13, 0.43, 0.13); O (-2.36, -0.32, 1.83); O (-0.82, 1.49, -0.71); Mg (-1.43, 0.73, -2.44); O (-1.75, -2.27, 3.77); Mg (-2.10, -2.09, 5.67); O (-2.44, -2.01, 7.57); Mg (-1.83, -0.13, 3.64); O (-2.25, -0.03, 5.52); Mg (-2.44, -0.10, 7.42); Mg (0.17, -2.10, 4.12); O (-0.02, -2.02, 6.02); Mg (-0.55, -1.80, 7.85); O (0.17, 0.04, 4.03); Mg (-0.23, 0.04, 5.93); O (-0.57, 0.12, 7.83); O (0.55, -1.39, -0.89); Mg (0.79, -2.48, 0.68); O (1.38, -2.12, 2.60); Mg (1.56, -0.08, 2.78); Mg (0.79, 0.60, -1.32); O (0.26, 0.65, -3.24); O (2.41, -1.94, -3.57); Mg (2.29, -1.93, -1.74); O (2.94, -2.27, 0.13); Mg (3.17, -2.04, 1.96); Mg (3.38, -0.26, 0.05); O (3.25, -0.11, 1.95); O (2.67, 0.23, -1.59); Mg (1.91, -0.17, -3.60)

# Ring cut from silicon carbide, C20H68Si19, heated, 1.5 ps at each temperature

temperature (K),bonds left from before heating,pieces,outcome
300,100%,1,holds its shape
700,100%,1,holds its shape
1100,100%,1,holds its shape
1600,100%,1,holds its shape
2200,100%,1,holds its shape